Calculated enthalpies of isomers of C10H10O4 (gas phase, 298.15 K, machine-learned potential, ±0.6 kcal/mol)

isomer	ΔH relative to the lowest isomer listed (kcal/mol)
COC(=O)Cc1cccc(C(=O)O)c1	0.0
COC(=O)[C@@H](C(=O)O)c1ccccc1	5.5
CC(=O)Oc1cccc(O)c1C(C)=O	9.3
CC(=O)Oc1cccc(OC(C)=O)c1	9.8
COC(=O)COC(=O)c1ccccc1	12.2
COc1ccc(CC(=O)C(=O)O)cc1	23.5
O=C(O)C/C(O)=C/Oc1ccccc1	28.4
CC(=O)CC(=O)CC(=O)c1ccco1	39.2